Enthalpies of isomers of C5H8N4O (calculated, gas phase, 298.15 K, from a machine-learned potential, ±1.9 kJ/mol)

isomer: enthalpy above the lowest of these (kJ/mol)
- CNc1nncnc1OC: 0.0
- COc1ncncc1NN: 4.3
- OCNNc1cccnn1: 83.9